Bond strengths, calculated (gas phase, 298.15 K, ±0.03 eV)

O=C(Nc1cccc2nccnc12)c1ccccc1

| bond | radicals formed | bond dissociation enthalpy (eV) |
| --- | --- | --- |
| C-H | O=C(Nc1cc[c]c2nccnc12)c1ccccc1 + [H] (hydrogen atom) | 5.005 |
| C-N | [NH]C(=O)c1ccccc1 + [c]1cccc2nccnc12 | 4.978 |
| C-H | O=C(Nc1[c]ccc2nccnc12)c1ccccc1 + [H] (hydrogen atom) | 4.945 |
| C-H | O=C(Nc1cccc2nccnc12)c1cc[c]cc1 + [H] (hydrogen atom) | 4.894 |
| C-H | O=C(Nc1cccc2nccnc12)c1c[c]ccc1 + [H] (hydrogen atom) | 4.891 |
| C-H | O=C(Nc1c[c]cc2nccnc12)c1ccccc1 + [H] (hydrogen atom) | 4.888 |
| C-H | O=C(Nc1cccc2nccnc12)c1[c]cccc1 + [H] (hydrogen atom) | 4.807 |
| C-H | O=C(Nc1cccc2nc[c]nc12)c1ccccc1 + [H] (hydrogen atom) | 4.653 |
| C-H | O=C(Nc1cccc2n[c]cnc12)c1ccccc1 + [H] (hydrogen atom) | 4.627 |
| C-C | O=[C]Nc1cccc2nccnc12 + [c]1ccccc1 (phenyl radical) | 4.412 |
| N-H | O=C([N]c1cccc2nccnc12)c1ccccc1 + [H] (hydrogen atom) | 4.337 |
| C-N | O=[C]c1ccccc1 + [NH]c1cccc2nccnc12 | 3.626 |

O=C(Nc1cccc2nncnc12)C1CC2NCCC21

| bond | radicals formed | bond dissociation enthalpy (eV) |
| --- | --- | --- |
| C-N | [NH]C(=O)C1CC2NCCC21 + [c]1cccc2nncnc12 | 5.074 |
| C-H | O=C(Nc1cc[c]c2nncnc12)C1CC2NCCC21 + [H] (hydrogen atom) | 5.026 |
| C-H | O=C(Nc1[c]ccc2nncnc12)C1CC2NCCC21 + [H] (hydrogen atom) | 4.939 |
| C-H | O=C(Nc1c[c]cc2nncnc12)C1CC2NCCC21 + [H] (hydrogen atom) | 4.895 |
| C-H | O=C(Nc1cccc2nn[c]nc12)C1CC2NCCC21 + [H] (hydrogen atom) | 4.803 |
| C-H | O=C(Nc1cccc2nncnc12)C1CC2NCC[C]21 + [H] (hydrogen atom) | 4.434 |
| N-H | O=C([N]c1cccc2nncnc12)C1CC2NCCC21 + [H] (hydrogen atom) | 4.429 |
| C-H | O=C(Nc1cccc2nncnc12)C1[CH]C2NCCC21 + [H] (hydrogen atom) | 4.387 |
| C-H | O=C(Nc1cccc2nncnc12)C1C[C]2NCCC21 + [H] (hydrogen atom) | 4.268 |
| C-H | O=C(Nc1cccc2nncnc12)C1CC2NC[CH]C21 + [H] (hydrogen atom) | 4.258 |
| N-H | O=C(Nc1cccc2nncnc12)C1CC2[N]CCC21 + [H] (hydrogen atom) | 4.069 |
| C-H | O=C(Nc1cccc2nncnc12)[C]1CC2NCCC12 + [H] (hydrogen atom) | 3.999 |
| C-H | O=C(Nc1cccc2nncnc12)C1CC2N[CH]CC21 + [H] (hydrogen atom) | 3.993 |
| C-C | O=[C]Nc1cccc2nncnc12 + [CH]1CC2NCCC12 | 3.900 |
| C-N | O=[C]C1CC2NCCC12 + [NH]c1cccc2nncnc12 | 3.685 |

O=C(Nc1ccccc1)C(=O)C1(Sc2cnns2)CC1

| bond | radicals formed | bond dissociation enthalpy (eV) |
| --- | --- | --- |
| C-H | O=C(Nc1ccccc1)C(=O)C1(Sc2[c]nns2)CC1 + [H] (hydrogen atom) | 5.082 |
| C-N | [NH]C(=O)C(=O)C1(Sc2cnns2)CC1 + [c]1ccccc1 (phenyl radical) | 4.962 |
| C-H | O=C(Nc1[c]cccc1)C(=O)C1(Sc2cnns2)CC1 + [H] (hydrogen atom) | 4.928 |
| C-H | O=C(Nc1c[c]ccc1)C(=O)C1(Sc2cnns2)CC1 + [H] (hydrogen atom) | 4.893 |
| C-H | O=C(Nc1cc[c]cc1)C(=O)C1(Sc2cnns2)CC1 + [H] (hydrogen atom) | 4.874 |
| C-H | O=C(Nc1ccccc1)C(=O)C1(Sc2cnns2)[CH]C1 + [H] (hydrogen atom) | 4.733 |
| N-H | O=C([N]c1ccccc1)C(=O)C1(Sc2cnns2)CC1 + [H] (hydrogen atom) | 4.242 |
| C-C | O=[C]C(=O)Nc1ccccc1 + c1nnsc1S[C]1CC1 | 3.922 |
| C-S | O=C(Nc1ccccc1)C(=O)C1([S])CC1 + [c]1cnns1 | 3.863 |
| C-N | O=[C]C(=O)C1(Sc2cnns2)CC1 + [NH]c1ccccc1 | 3.624 |
| C-C | O=[C]Nc1ccccc1 + O=[C]C1(Sc2cnns2)CC1 | 3.461 |
| C-S | O=C(Nc1ccccc1)C(=O)[C]1CC1 + [S]c1cnns1 | 2.988 |

O=C(Nc1ccccc1)NC1CCCCC1C(=O)O

| bond | radicals formed | bond dissociation enthalpy (eV) |
| --- | --- | --- |
| C-H | O=C(Nc1cc[c]cc1)NC1CCCCC1C(=O)O + [H] (hydrogen atom) | 4.919 |
| C-H | O=C(Nc1[c]cccc1)NC1CCCCC1C(=O)O + [H] (hydrogen atom) | 4.891 |
| C-H | O=C(Nc1c[c]ccc1)NC1CCCCC1C(=O)O + [H] (hydrogen atom) | 4.883 |
| O-H | [O]C(=O)C1CCCCC1NC(=O)Nc1ccccc1 + [H] (hydrogen atom) | 4.770 |
| C-O | O=[C]C1CCCCC1NC(=O)Nc1ccccc1 + [OH] (hydroxyl radical) | 4.740 |
| C-N | [NH]C(=O)NC1CCCCC1C(=O)O + [c]1ccccc1 (phenyl radical) | 4.578 |
| N-H | O=C([N]C1CCCCC1C(=O)O)Nc1ccccc1 + [H] (hydrogen atom) | 4.399 |
| C-H | O=C(Nc1ccccc1)NC1CCC[CH]C1C(=O)O + [H] (hydrogen atom) | 4.327 |
| C-H | O=C(Nc1ccccc1)NC1[CH]CCCC1C(=O)O + [H] (hydrogen atom) | 4.326 |
| C-H | O=C(Nc1ccccc1)NC1CC[CH]CC1C(=O)O + [H] (hydrogen atom) | 4.305 |
| C-H | O=C(Nc1ccccc1)NC1C[CH]CCC1C(=O)O + [H] (hydrogen atom) | 4.297 |
| C-H | O=C(N[C]1CCCCC1C(=O)O)Nc1ccccc1 + [H] (hydrogen atom) | 4.191 |
| C-N | O=[C]Nc1ccccc1 + [NH]C1CCCCC1C(=O)O | 4.147 |
| C-C | O=C(Nc1ccccc1)NC1[CH]CCCC1 + O=[C]O | 4.060 |
| C-N | [NH]C(=O)Nc1ccccc1 + O=C(O)C1[CH]CCCC1 | 4.012 |
| N-H | O=C([N]c1ccccc1)NC1CCCCC1C(=O)O + [H] (hydrogen atom) | 3.993 |
| C-H | O=C(Nc1ccccc1)NC1CCCC[C]1C(=O)O + [H] (hydrogen atom) | 3.992 |
| C-N | O=[C]NC1CCCCC1C(=O)O + [NH]c1ccccc1 | 3.536 |

O=C(Nc1ccccc1)Nc1ccccc1NC(=O)n1cncn1

| bond | radicals formed | bond dissociation enthalpy (eV) |
| --- | --- | --- |
| C-H | O=C(Nc1ccccc1)Nc1ccccc1NC(=O)n1[c]ncn1 + [H] (hydrogen atom) | 5.218 |
| C-H | O=C(Nc1ccccc1)Nc1ccccc1NC(=O)n1cn[c]n1 + [H] (hydrogen atom) | 5.149 |
| C-N | O=C(Nc1[c]cccc1)Nc1ccccc1 + [NH]C(=O)n1cncn1 | 5.041 |
| C-H | O=C(Nc1ccccc1)Nc1[c]cccc1NC(=O)n1cncn1 + [H] (hydrogen atom) | 4.962 |
| C-H | O=C(Nc1[c]cccc1)Nc1ccccc1NC(=O)n1cncn1 + [H] (hydrogen atom) | 4.942 |
| C-H | O=C(Nc1ccccc1)Nc1cc[c]cc1NC(=O)n1cncn1 + [H] (hydrogen atom) | 4.930 |
| C-H | O=C(Nc1ccccc1)Nc1ccc[c]c1NC(=O)n1cncn1 + [H] (hydrogen atom) | 4.929 |
| C-H | O=C(Nc1cc[c]cc1)Nc1ccccc1NC(=O)n1cncn1 + [H] (hydrogen atom) | 4.921 |
| C-H | O=C(Nc1ccccc1)Nc1c[c]ccc1NC(=O)n1cncn1 + [H] (hydrogen atom) | 4.906 |
| C-H | O=C(Nc1c[c]ccc1)Nc1ccccc1NC(=O)n1cncn1 + [H] (hydrogen atom) | 4.890 |
| C-N | [NH]C(=O)Nc1ccccc1NC(=O)n1cncn1 + [c]1ccccc1 (phenyl radical) | 4.654 |
| C-N | [NH]C(=O)Nc1ccccc1 + O=C(Nc1[c]cccc1)n1cncn1 | 4.627 |
| C-N | O=[C]Nc1ccccc1NC(=O)Nc1ccccc1 + C1=NC=N[N]1 | 4.397 |
| N-H | O=C(Nc1ccccc1)Nc1ccccc1[N]C(=O)n1cncn1 + [H] (hydrogen atom) | 4.246 |
| N-H | O=C([N]c1ccccc1)Nc1ccccc1NC(=O)n1cncn1 + [H] (hydrogen atom) | 4.018 |
| N-H | O=C([N]c1ccccc1NC(=O)n1cncn1)Nc1ccccc1 + [H] (hydrogen atom) | 3.804 |
| C-N | [NH]c1ccccc1NC(=O)Nc1ccccc1 + O=[C]n1cncn1 | 3.799 |
| C-N | O=[C]Nc1ccccc1NC(=O)n1cncn1 + [NH]c1ccccc1 | 3.620 |
| C-N | O=[C]Nc1ccccc1 + [NH]c1ccccc1NC(=O)n1cncn1 | 3.360 |